**Reaction enthalpies from bond strengths (calculated, isolated molecules, 298.15 K, bond dissociation enthalpies in kcal/mol, from a machine-learned potential, ±0.5 kcal/mol)**

CC(=O)CC(=O)OCNC(C)=O + ammonia, N → CC(=O)CC(N)=O + CC(=O)NCO; broken C-O in CC(=O)CC(=O)OCNC(C)=O 100.8, N-H in ammonia, N 107.2; formed C-N in CC(=O)CC(N)=O 101.1, O-H in CC(=O)NCO 107.7; ΔH 208.0 - 208.8 = -0.8 kcal/mol

CC(=O)CC(=O)OCO + methane, C → CC(=O)OCO + acetone, CC(C)=O; broken C-C in CC(=O)CC(=O)OCO 87.0, C-H in methane, C 104.7; formed C-C in CC(=O)OCO 95.5, C-H in acetone, CC(C)=O 96.4; ΔH 191.7 - 191.9 = -0.2 kcal/mol

CC(=O)CC(=O)OCS + hydrogen peroxide, OO → O=C(CO)OCS + acetic acid, CC(=O)O; broken C-C in CC(=O)CC(=O)OCS 78.2, O-O in hydrogen peroxide, OO 50.1; formed C-O in O=C(CO)OCS 90.4, C-O in acetic acid, CC(=O)O 109.3; ΔH 128.3 - 199.7 = -71.4 kcal/mol

CC(=O)CC(=O)OCS(C)(=O)=O + hydrogen sulfide, S → methanethiol, CS + CS(=O)(=O)COC(=O)CC=O; broken C-C in CC(=O)CC(=O)OCS(C)(=O)=O 87.0, S-H in hydrogen sulfide, S 90.9; formed C-S in methanethiol, CS 74.4, C-H in CS(=O)(=O)COC(=O)CC=O 90.6; ΔH 177.9 - 165.0 = 12.9 kcal/mol

CC(=O)CC(=O)OC[N+](=O)[O-] + hydrogen sulfide, S → CC(=O)CC(=O)OCS + O=[NH+][O-]; broken C-N in CC(=O)CC(=O)OC[N+](=O)[O-] 59.2, S-H in hydrogen sulfide, S 90.9; formed C-S in CC(=O)CC(=O)OCS 75.2, N-H in O=[NH+][O-] 70.4; ΔH 150.1 - 145.6 = 4.5 kcal/mol

CC(=O)CCOC(=O)CCCl + water, O → O=C(CCCl)OO + 2-butanone, CCC(C)=O; broken O-C in CC(=O)CCOC(=O)CCCl 90.9, O-H in water, O 118.6; formed O-O in O=C(CCCl)OO 46.6, C-H in 2-butanone, CCC(C)=O 101.7; ΔH 209.5 - 148.3 = 61.2 kcal/mol